**Bond strengths, calculated (gas phase, 298.15 K, ±2 kJ/mol)**

CC(C)(C)CNc1cccc(F)c1

bond: radicals formed, bond dissociation enthalpy (kJ/mol)
C-C: [CH3] + C[C](C)CNc1cccc(F)c1, 366
C-C: C[C](C)C + [CH2]Nc1cccc(F)c1, 327
C-N: [CH2]C(C)(C)C + [NH]c1cccc(F)c1, 312
C-N: CC(C)(C)C[NH] + Fc1c[c]ccc1, 419
C-F: CC(C)(C)CNc1c[c]ccc1 + [F], 531
C-H: [CH2]C(C)(C)CNc1cccc(F)c1 + [H], 428
C-H: CC(C)(C)[CH]Nc1cccc(F)c1 + [H], 382
N-H: CC(C)(C)C[N]c1cccc(F)c1 + [H], 367
C-H: CC(C)(C)CNc1[c]ccc(F)c1 + [H], 474
C-H: CC(C)(C)CNc1c[c]cc(F)c1 + [H], 471
C-H: CC(C)(C)CNc1cc[c]c(F)c1 + [H], 486
C-H: CC(C)(C)CNc1[c]c(F)ccc1 + [H], 480

CC(C)(C)CNc1cccc(N)c1

C-C: [CH3] + C[C](C)CNc1cccc(N)c1, 366
C-C: C[C](C)C + [CH2]Nc1cccc(N)c1, 325
C-N: [CH2]C(C)(C)C + [NH]c1cccc(N)c1, 307
C-N: CC(C)(C)C[NH] + Nc1c[c]ccc1, 415
C-N: CC(C)(C)CNc1c[c]ccc1 + [NH2], 434
C-H: [CH2]C(C)(C)CNc1cccc(N)c1 + [H], 424
C-H: CC(C)(C)[CH]Nc1cccc(N)c1 + [H], 381
N-H: CC(C)(C)C[N]c1cccc(N)c1 + [H], 363
C-H: CC(C)(C)CNc1[c]ccc(N)c1 + [H], 474
C-H: CC(C)(C)CNc1c[c]cc(N)c1 + [H], 469
C-H: CC(C)(C)CNc1cc[c]c(N)c1 + [H], 478
N-H: CC(C)(C)CNc1cccc([NH])c1 + [H], 378
C-H: CC(C)(C)CNc1[c]c(N)ccc1 + [H], 472

CC(C)(C)CNc1cccc(O)c1

C-C: [CH3] + C[C](C)CNc1cccc(O)c1, 364
C-C: C[C](C)C + [CH2]Nc1cccc(O)c1, 326
C-N: [CH2]C(C)(C)C + [NH]c1cccc(O)c1, 308
C-N: CC(C)(C)C[NH] + Oc1c[c]ccc1, 418
C-O: CC(C)(C)CNc1c[c]ccc1 + [OH], 467
C-H: [CH2]C(C)(C)CNc1cccc(O)c1 + [H], 424
C-H: CC(C)(C)[CH]Nc1cccc(O)c1 + [H], 382
N-H: CC(C)(C)C[N]c1cccc(O)c1 + [H], 365
C-H: CC(C)(C)CNc1[c]ccc(O)c1 + [H], 474
C-H: CC(C)(C)CNc1c[c]cc(O)c1 + [H], 470
C-H: CC(C)(C)CNc1cc[c]c(O)c1 + [H], 479
O-H: CC(C)(C)CNc1cccc([O])c1 + [H], 361
C-H: CC(C)(C)CNc1[c]c(O)ccc1 + [H], 475

CC(C)(C)CNc1cccc(S)c1

C-C: [CH3] + C[C](C)CNc1cccc(S)c1, 364
C-C: C[C](C)C + [CH2]Nc1cccc(S)c1, 327
C-N: [CH2]C(C)(C)C + [NH]c1cccc(S)c1, 310
C-N: CC(C)(C)C[NH] + Sc1c[c]ccc1, 418
C-S: CC(C)(C)CNc1c[c]ccc1 + [SH], 367
C-H: [CH2]C(C)(C)CNc1cccc(S)c1 + [H], 428
C-H: CC(C)(C)[CH]Nc1cccc(S)c1 + [H], 382
N-H: CC(C)(C)C[N]c1cccc(S)c1 + [H], 366
C-H: CC(C)(C)CNc1[c]ccc(S)c1 + [H], 473
C-H: CC(C)(C)CNc1c[c]cc(S)c1 + [H], 470
C-H: CC(C)(C)CNc1cc[c]c(S)c1 + [H], 477
S-H: CC(C)(C)CNc1cccc([S])c1 + [H], 335
C-H: CC(C)(C)CNc1[c]c(S)ccc1 + [H], 470